Electron affinities of radicals, computed (gas phase, 298.15 K, from a machine-learned potential, ±0.5 kcal/mol):

radical,anion,electron affinity (kcal/mol)
CN(C)c1nc([NH])co1,CN(C)c1nc([NH-])co1,25.2
CN(C)c1nc(C[O])co1,CN(C)c1nc(C[O-])co1,46.7
CN(C)c1coc([O])n1,CN(C)c1coc([O-])n1,48.5
[CH2]C(=O)c1nc(C(=O)OC)co1,[CH2-]C(=O)c1nc(C(=O)OC)co1,55.5
CN(C)c1coc([S])n1,CN(C)c1coc([S-])n1,57.7
COC(=O)c1coc(C([NH])=O)n1,COC(=O)c1coc(C([NH-])=O)n1,79.1